Deprotonation enthalpies of NS(=O)(=O)C(=CNC(=O)Nc1cnccn1)c1c[nH]nn1, calculated (gas phase, 298.15 K, from a machine-learned potential, ±3 kJ/mol)

ion formed	atom	deprotonation enthalpy (kJ/mol)
NS(=O)(=O)C(=CNC(=O)Nc1cnccn1)c1c[n-]nn1	N	1346.2
NS(=O)(=O)C(=C[N-]C(=O)Nc1cnccn1)c1c[nH]nn1	N	1354.8
NS(=O)(=O)C(=CNC(=O)[N-]c1cnccn1)c1c[nH]nn1	N	1386.6
[NH-]S(=O)(=O)C(=CNC(=O)Nc1cnccn1)c1c[nH]nn1	N	1398.1